# Reaction thermochemistry, calculated (gas phase, 298.15 K, from a machine-learned potential, ±0.6 kcal/mol)

| reaction | heat of reaction (kcal/mol) | Gibbs energy of reaction (kcal/mol) |
| --- | --- | --- |
| methyl vinyl ether (C=COC) + CCN(C)C ⇌ COC=CCN(C)C + methane (C) | -4.3 | -2.5 |
| CN(C)CC=COCCl + hydrogen chloride (Cl) ⇌ COC=CCN(C)C + chlorine (ClCl) | 29.5 | 28.9 |
| COCC(Br)CN(C)C ⇌ COC=CCN(C)C + hydrogen bromide (Br) | 12.7 | 2.2 |
| COC(Br)C(Br)CN(C)C ⇌ COC=CCN(C)C + bromine (BrBr) | 27.8 | 16.6 |
| COC(Br)C(Br)COC(C)=O ⇌ COC=CCOC(C)=O + bromine (BrBr) | 27.0 | 15.4 |
| COCC(O)COC(C)=O ⇌ COC=CCOC(C)=O + water (O) | 7.9 | -4.0 |
| CC(=O)OCC=COCCl + hydrogen chloride (Cl) ⇌ COC=CCOC(C)=O + chlorine (ClCl) | 29.2 | 28.3 |
| COCC(Cl)COC(C)=O ⇌ COC=CCOC(C)=O + hydrogen chloride (Cl) | 10.7 | -0.2 |
| SCC=COCCl + hydrogen chloride (Cl) ⇌ COC=CCS + chlorine (ClCl) | 29.6 | 29.2 |
| COC(O)CCS ⇌ COC=CCS + water (O) | 15.6 | 3.9 |
| COCCCS ⇌ COC=CCS + hydrogen ([H][H]) | 25.8 | 17.3 |
| COC1CC=CCC1CS ⇌ COC=CCS + 1,3-butadiene (C=CC=C) | 38.5 | 23.7 |